Conformers, calculated (isolated molecules, atoms numbered as in the SMILES, hydrogens last, ±0.004 eV)

OCCc1nc(Cl)nn1C[C@@H]1[C@@H]2CCCS[C@@H]2CO[C@H]1NO:

| conformer | shape | energy above the lowest (eV) |
| --- | --- | --- |
| 1 | H23-O1-C2-C3 100°; O1-C2-C3-C4 -75°; C2-C3-C4-N5 -69°; N8-N9-C10-C11 57°; N9-C10-C11-C12 -168°; hydrogen bond O1-H···O22 2.01 Å; hydrogen bond O22-H···O19 2.20 Å | 0.000 |
| 2 | H23-O1-C2-C3 -65°; O1-C2-C3-C4 65°; C2-C3-C4-N5 -16°; N8-N9-C10-C11 59°; N9-C10-C11-C12 -152°; C10 on C11 equatorial; C13 on C12 axial; S16 on C17 equatorial; N21 on C20 equatorial; C11 on C12 equatorial; C18 on C17 axial; hydrogen bond O1-H···N5 2.09 Å | 0.046 |
| 3 | H23-O1-C2-C3 -76°; O1-C2-C3-C4 -177°; C2-C3-C4-N5 -4°; N8-N9-C10-C11 62°; N9-C10-C11-C12 70°; C10 on C11 equatorial; C13 on C12 axial; S16 on C17 equatorial; N21 on C20 equatorial; C11 on C12 equatorial; C18 on C17 axial | 0.065 |
| 4 | H23-O1-C2-C3 78°; O1-C2-C3-C4 177°; C2-C3-C4-N5 -1°; N8-N9-C10-C11 -103°; N9-C10-C11-C12 -161°; C10 on C11 equatorial; C13 on C12 axial; S16 on C17 equatorial; N21 on C20 equatorial; C11 on C12 equatorial; C18 on C17 axial; hydrogen bond N21-H···N8 2.17 Å | 0.069 |
| 5 | H23-O1-C2-C3 -87°; O1-C2-C3-C4 60°; C2-C3-C4-N5 81°; N8-N9-C10-C11 92°; N9-C10-C11-C12 -62° | 0.153 |

OCCc1nc(Cl)nn1C[C@@H]1[C@@H]2CCCS[C@H]2CO[C@@H]1NO:

| conformer | shape | energy above the lowest (eV) |
| --- | --- | --- |
| 1 | H23-O1-C2-C3 -63°; O1-C2-C3-C4 66°; C2-C3-C4-N5 -20°; N8-N9-C10-C11 -88°; N9-C10-C11-C12 50°; C10 on C11 axial; C13 on C12 equatorial; S16 on C17 equatorial; N21 on C20 equatorial; C11 on C12 equatorial; C18 on C17 equatorial; hydrogen bond O1-H···N5 2.09 Å | 0.000 |
| 2 | H23-O1-C2-C3 64°; O1-C2-C3-C4 -65°; C2-C3-C4-N5 18°; N8-N9-C10-C11 -101°; N9-C10-C11-C12 -160°; hydrogen bond O1-H···N5 2.10 Å; hydrogen bond N21-H···N8 2.21 Å | 0.118 |
| 3 | H23-O1-C2-C3 -167°; O1-C2-C3-C4 71°; C2-C3-C4-N5 79°; N8-N9-C10-C11 115°; N9-C10-C11-C12 -96°; hydrogen bond O22-H···O1 1.90 Å | 0.166 |
| 4 | H23-O1-C2-C3 168°; O1-C2-C3-C4 -68°; C2-C3-C4-N5 -86°; N8-N9-C10-C11 -105°; N9-C10-C11-C12 -155°; hydrogen bond N21-H···N8 2.18 Å | 0.200 |
| 5 | H23-O1-C2-C3 -172°; O1-C2-C3-C4 67°; C2-C3-C4-N5 93°; N8-N9-C10-C11 59°; N9-C10-C11-C12 -171° | 0.266 |

OCCc1nc(O)ns1:

| conformer | shape | energy above the lowest (eV) |
| --- | --- | --- |
| 1 | H10-O1-C2-C3 60°; O1-C2-C3-C4 -68°; C2-C3-C4-N5 32°; N5-C6-O7-H15 -180°; hydrogen bond O1-H···N5 2.11 Å | 0.000 |
| 2 | H10-O1-C2-C3 56°; O1-C2-C3-C4 -68°; C2-C3-C4-N5 37°; N5-C6-O7-H15 0°; hydrogen bond O1-H···N5 2.11 Å | 0.045 |
| 3 | H10-O1-C2-C3 74°; O1-C2-C3-C4 -65°; C2-C3-C4-N5 -65°; N5-C6-O7-H15 -180° | 0.088 |
| 4 | H10-O1-C2-C3 -170°; O1-C2-C3-C4 67°; C2-C3-C4-N5 63°; N5-C6-O7-H15 -180° | 0.102 |
| 5 | H10-O1-C2-C3 -70°; O1-C2-C3-C4 67°; C2-C3-C4-N5 76°; N5-C6-O7-H15 0° | 0.111 |

OCCc1nc(OC(F)(F)F)ccc1SC1CCCC1:

| conformer | shape | energy above the lowest (eV) |
| --- | --- | --- |
| 1 | H21-O1-C2-C3 64°; O1-C2-C3-C4 -73°; C2-C3-C4-N5 23°; N5-C6-O7-C8 -7°; C6-O7-C8-F9 64°; hydrogen bond O1-H···N5 2.16 Å | 0.000 |
| 2 | H21-O1-C2-C3 50°; O1-C2-C3-C4 -73°; C2-C3-C4-N5 53°; N5-C6-O7-C8 4°; C6-O7-C8-F9 179°; hydrogen bond O1-H···N5 2.11 Å | 0.040 |
| 3 | H21-O1-C2-C3 80°; O1-C2-C3-C4 -61°; C2-C3-C4-N5 -55°; N5-C6-O7-C8 4°; C6-O7-C8-F9 -63° | 0.050 |
| 4 | H21-O1-C2-C3 -67°; O1-C2-C3-C4 66°; C2-C3-C4-N5 -8°; N5-C6-O7-C8 -178°; C6-O7-C8-F9 -61°; hydrogen bond O1-H···N5 2.14 Å | 0.058 |
| 5 | H21-O1-C2-C3 61°; O1-C2-C3-C4 -72°; C2-C3-C4-N5 27°; N5-C6-O7-C8 180°; C6-O7-C8-F9 60°; hydrogen bond O1-H···N5 2.09 Å | 0.116 |

OCCc1nc2c([nH]1)C[C@@H]2/C=N/[C@@H]1CO1:

| conformer | shape | energy above the lowest (eV) |
| --- | --- | --- |
| 1 | H16-O1-C2-C3 59°; O1-C2-C3-C4 -64°; C2-C3-C4-N5 24°; C9-C10-C11-N12 128°; C11-N12-C13-C14 82°; hydrogen bond O1-H···N5 2.04 Å | 0.000 |
| 2 | H16-O1-C2-C3 -61°; O1-C2-C3-C4 64°; C2-C3-C4-N5 -20°; C9-C10-C11-N12 129°; C11-N12-C13-C14 82°; hydrogen bond O1-H···N5 2.05 Å | 0.000 |
| 3 | H16-O1-C2-C3 -56°; O1-C2-C3-C4 65°; C2-C3-C4-N5 -31°; C9-C10-C11-N12 127°; C11-N12-C13-C14 -152°; hydrogen bond O1-H···N5 2.03 Å | 0.053 |

OCCc1nc2c([nH]1)C[C@@H]2/C=N\[C@H]1CO1:

| conformer | shape | energy above the lowest (eV) |
| --- | --- | --- |
| 1 | H16-O1-C2-C3 -59°; O1-C2-C3-C4 64°; C2-C3-C4-N5 -23°; C9-C10-C11-N12 100°; C11-N12-C13-C14 -106°; hydrogen bond O1-H···N5 2.03 Å | 0.000 |
| 2 | H16-O1-C2-C3 75°; O1-C2-C3-C4 65°; C2-C3-C4-N5 141°; C9-C10-C11-N12 100°; C11-N12-C13-C14 -107°; hydrogen bond N8-H···O1 2.15 Å | 0.060 |
| 3 | H16-O1-C2-C3 58°; O1-C2-C3-C4 -65°; C2-C3-C4-N5 27°; C9-C10-C11-N12 74°; C11-N12-C13-C14 134°; hydrogen bond O1-H···N5 2.04 Å | 0.075 |
| 4 | H16-O1-C2-C3 -180°; O1-C2-C3-C4 -67°; C2-C3-C4-N5 -130°; C9-C10-C11-N12 -155°; C11-N12-C13-C14 128°; hydrogen bond N8-H···O1 2.17 Å | 0.082 |
| 5 | H16-O1-C2-C3 -60°; O1-C2-C3-C4 64°; C2-C3-C4-N5 -22°; C9-C10-C11-N12 84°; C11-N12-C13-C14 128°; hydrogen bond O1-H···N5 2.05 Å | 0.085 |